Conformers, computed (isolated molecules, atoms numbered as in the SMILES, hydrogens last, ±0.4 kJ/mol)

CC(=O)CCO/C=C\C(C)(C)C

| conformer | shape | relative energy (kJ/mol) |
| --- | --- | --- |
| 1 | C1-C2-C4-C5 -114°; C2-C4-C5-O6 62°; C4-C5-O6-C7 180°; C5-O6-C7-C8 161°; C7-C8-C9-C10 -180° | 0.00 |
| 2 | C1-C2-C4-C5 137°; C2-C4-C5-O6 -77°; C4-C5-O6-C7 80°; C5-O6-C7-C8 -156°; C7-C8-C9-C10 180° | 0.29 |
| 3 | C1-C2-C4-C5 -177°; C2-C4-C5-O6 180°; C4-C5-O6-C7 -175°; C5-O6-C7-C8 -172°; C7-C8-C9-C10 -180° | 1.56 |
| 4 | C1-C2-C4-C5 132°; C2-C4-C5-O6 -77°; C4-C5-O6-C7 78°; C5-O6-C7-C8 -152°; C7-C8-C9-C10 13° | 4.34 |
| 5 | C1-C2-C4-C5 -177°; C2-C4-C5-O6 -180°; C4-C5-O6-C7 -178°; C5-O6-C7-C8 -171°; C7-C8-C9-C10 -117° | 5.28 |

ONc1nnc(C(F)(F)F)nc1OC(F)(F)F

| conformer | shape | relative energy (kJ/mol) |
| --- | --- | --- |
| 1 | H18-O1-N2-C3 9°; O1-N2-C3-N4 -14°; N5-C6-C7-F8 0°; N11-C12-O13-C14 0°; C12-O13-C14-F15 -61°; hydrogen bond O1-H···N4 1.97 Å | 0.00 |
| 2 | H18-O1-N2-C3 116°; O1-N2-C3-N4 128°; N5-C6-C7-F8 -122°; N11-C12-O13-C14 -1°; C12-O13-C14-F15 -61° | 3.46 |

19
ONc1nnc(C(F)(F)F)nc1OC(F)(F)F conformer 1, 0.00 kJ/mol
O -0.570 1.521 3.390
N -0.073 1.659 2.088
C -0.141 0.537 1.325
N -0.384 -0.612 1.921
N -0.353 -1.746 1.192
C -0.097 -1.639 -0.081
C -0.052 -2.904 -0.910
F -0.281 -3.983 -0.184
F 1.146 -3.032 -1.487
F -0.963 -2.851 -1.884
N 0.131 -0.497 -0.783
C 0.109 0.576 -0.077
O 0.298 1.817 -0.591
C 0.534 1.961 -1.945
F 1.627 1.330 -2.318
F 0.690 3.253 -2.144
F -0.486 1.534 -2.662
H -0.715 0.562 3.472
H -0.419 2.513 1.677

19
ONc1nnc(C(F)(F)F)nc1OC(F)(F)F conformer 2, 3.46 kJ/mol
O -2.682 1.182 -1.434
N -2.571 -0.131 -0.900
C -1.500 -0.228 -0.020
N -1.737 -0.721 1.175
N -0.710 -0.935 2.017
C 0.484 -0.599 1.603
C 1.649 -0.804 2.552
F 2.273 0.354 2.768
F 2.533 -1.647 2.015
F 1.261 -1.293 3.716
N 0.823 -0.093 0.400
C -0.169 0.076 -0.413
O 0.007 0.517 -1.681
C 1.277 0.817 -2.125
F 1.826 1.786 -1.421
F 1.129 1.223 -3.371
F 2.067 -0.238 -2.109
H -2.529 1.053 -2.374
H -3.430 -0.319 -0.396

C=C(C)C=C=CCC#N

| conformer | shape | relative energy (kJ/mol) |
| --- | --- | --- |
| 1 | C1-C2-C4-C5 179°; C5-C6-C7-C8 118° | 0.00 |
| 2 | C1-C2-C4-C5 180°; C5-C6-C7-C8 120° | 0.91 |
| 3 | C1-C2-C4-C5 3°; C5-C6-C7-C8 -119° | 13.25 |

18
C=C(C)C=C=CCC#N conformer 1, 0.00 kJ/mol
C 2.569 0.355 1.800
C 1.632 0.162 0.863
C 1.705 0.786 -0.496
C 0.477 -0.692 1.161
C -0.496 -0.925 0.308
C -1.462 -1.127 -0.547
C -2.681 -0.236 -0.622
C -2.775 0.431 -1.924
N -2.834 0.949 -2.956
H 2.492 -0.110 2.773
H 3.430 0.980 1.611
H 0.835 1.417 -0.681
H 1.710 0.019 -1.271
H 2.603 1.391 -0.597
H 0.434 -1.151 2.142
H -1.410 -1.953 -1.246
H -3.590 -0.819 -0.476
H -2.640 0.522 0.157

18
C=C(C)C=C=CCC#N conformer 2, 0.91 kJ/mol
C -1.015 0.358 3.010
C -0.911 0.175 1.687
C -1.997 0.560 0.730
C 0.307 -0.425 1.134
C 0.508 -0.651 -0.145
C 0.720 -0.868 -1.416
C 1.359 0.158 -2.323
C 2.597 -0.348 -2.920
N 3.570 -0.764 -3.387
H -0.216 0.070 3.679
H -1.901 0.797 3.445
H -2.846 0.985 1.260
H -2.335 -0.308 0.163
H -1.633 1.291 0.008
H 1.087 -0.703 1.835
H 0.441 -1.816 -1.861
H 1.584 1.065 -1.764
H 0.680 0.424 -3.134

18
C=C(C)C=C=CCC#N conformer 3, 13.25 kJ/mol
C 0.158 -1.097 1.940
C 1.175 -0.586 1.238
C 2.608 -0.882 1.568
C 0.971 0.311 0.081
C -0.188 0.748 -0.352
C -1.349 1.167 -0.779
C -2.162 0.408 -1.802
C -2.381 1.203 -3.013
N -2.549 1.846 -3.959
H -0.869 -0.873 1.687
H 0.339 -1.748 2.783
H 3.153 0.038 1.781
H 3.106 -1.362 0.723
H 2.684 -1.538 2.431
H 1.860 0.637 -0.450
H -1.763 2.096 -0.407
H -1.655 -0.515 -2.076
H -3.138 0.145 -1.393

CCOc1nccc(Sc2nnco2)c1C[C@H]1C[C@H](CN)[C@H]1O

| conformer | shape | relative energy (kJ/mol) |
| --- | --- | --- |
| 1 | C1-C2-O3-C4 -81°; C2-O3-C4-N5 -3°; C7-C8-S9-C10 56°; C8-S9-C10-N11 6°; C8-C15-C16-C17 -77° | 0.00 |
| 2 | C1-C2-O3-C4 -178°; C2-O3-C4-N5 -2°; C7-C8-S9-C10 107°; C8-S9-C10-N11 2°; C8-C15-C16-C17 -106° | 0.48 |
| 3 | C1-C2-O3-C4 -180°; C2-O3-C4-N5 -1°; C7-C8-S9-C10 92°; C8-S9-C10-N11 133°; C8-C15-C16-C17 121° | 2.51 |
| 4 | C1-C2-O3-C4 -80°; C2-O3-C4-N5 -4°; C7-C8-S9-C10 39°; C8-S9-C10-N11 -127°; C8-C15-C16-C17 -103° | 6.00 |
| 5 | C1-C2-O3-C4 -81°; C2-O3-C4-N5 -2°; C7-C8-S9-C10 -88°; C8-S9-C10-N11 -144°; C8-C15-C16-C17 -109° | 6.55 |

CCOc1nccc(Sc2nnco2)c1C[C@H]1C[C@H](CN)[C@@H]1O

| conformer | shape | relative energy (kJ/mol) |
| --- | --- | --- |
| 1 | C1-C2-O3-C4 -80°; C2-O3-C4-N5 -8°; C7-C8-S9-C10 107°; C8-S9-C10-N11 123°; C8-C15-C16-C17 116°; hydrogen bond O23-H···N21 2.06 Å | 0.00 |
| 2 | C1-C2-O3-C4 87°; C2-O3-C4-N5 -8°; C7-C8-S9-C10 -118°; C8-S9-C10-N11 -149°; C8-C15-C16-C17 96°; hydrogen bond O23-H···N21 1.96 Å | 7.61 |
| 3 | C1-C2-O3-C4 -81°; C2-O3-C4-N5 -2°; C7-C8-S9-C10 -108°; C8-S9-C10-N11 -157°; C8-C15-C16-C17 -86°; hydrogen bond O23-H···N21 2.15 Å | 8.13 |
| 4 | C1-C2-O3-C4 178°; C2-O3-C4-N5 2°; C7-C8-S9-C10 -71°; C8-S9-C10-N11 4°; C8-C15-C16-C17 -92° | 11.55 |
| 5 | C1-C2-O3-C4 80°; C2-O3-C4-N5 3°; C7-C8-S9-C10 119°; C8-S9-C10-N11 143°; C8-C15-C16-C17 -90°; hydrogen bond N21-H···O23 2.27 Å | 12.43 |

CCOc1nccc(Sc2nnco2)c1C[C@H]1C[C@@H](CN)[C@H]1O

| conformer | shape | relative energy (kJ/mol) |
| --- | --- | --- |
| 1 | C1-C2-O3-C4 -178°; C2-O3-C4-N5 -2°; C7-C8-S9-C10 -118°; C8-S9-C10-N11 -132°; C8-C15-C16-C17 -95° | 0.00 |
| 2 | C1-C2-O3-C4 80°; C2-O3-C4-N5 4°; C7-C8-S9-C10 -26°; C8-S9-C10-N11 119°; C8-C15-C16-C17 81°; hydrogen bond O23-H···N21 1.90 Å | 7.45 |
| 3 | C1-C2-O3-C4 80°; C2-O3-C4-N5 3°; C7-C8-S9-C10 42°; C8-S9-C10-N11 -125°; C8-C15-C16-C17 82°; hydrogen bond O23-H···N21 1.90 Å | 9.35 |
| 4 | C1-C2-O3-C4 78°; C2-O3-C4-N5 11°; C7-C8-S9-C10 70°; C8-S9-C10-N11 5°; C8-C15-C16-C17 -75°; hydrogen bond O23-H···N21 2.17 Å | 16.68 |
| 5 | C1-C2-O3-C4 -179°; C2-O3-C4-N5 -2°; C7-C8-S9-C10 84°; C8-S9-C10-N11 6°; C8-C15-C16-C17 81° | 20.28 |